**Calculated geometry of CCO[C@@H]1[C@@H](C(F)(F)F)[C@H](S)CS[C@]1(NN)OC, C9H17F3N2O2S2 (isolated molecules, Å, at the energy minimum)**

35
C9H17F3N2O2S2
H 2.43 0.26 -2.00
O -0.11 0.31 -1.41
C -0.26 -0.66 2.80
H 2.23 1.08 2.72
H 3.08 1.60 1.25
H -0.05 0.38 3.07
H -3.87 -0.33 2.51
H -0.09 -1.52 -0.45
C 2.14 1.65 1.80
S -2.74 0.12 3.06
H 0.90 -1.06 -2.58
F -3.78 -0.52 0.33
N 2.77 0.54 -1.09
F -2.45 -1.84 -0.71
H 3.11 -0.62 0.48
H -0.40 -1.23 3.71
H -0.87 -1.15 -2.66
H 0.04 -0.05 -4.70
S 1.18 -1.36 1.98
C -2.60 -0.57 -0.31
F -2.76 0.18 -1.41
O 1.05 1.17 1.01
H -1.48 0.97 0.63
C 1.15 -0.17 0.59
H -0.96 1.07 -3.76
C -0.03 0.50 -3.76
H 1.91 2.69 2.02
N 2.34 -0.47 -0.16
H 0.80 1.19 -3.70
C -0.12 -0.45 -0.22
C -1.54 -0.74 1.97
H 2.28 1.40 -0.87
C -1.42 -0.11 0.55
H -1.83 -1.78 1.88
C -0.02 -0.46 -2.60

Rotational constants (GHz): 0.410, 0.346, 0.222